Conformers, calculated (gas phase, atoms numbered as in the SMILES, hydrogens last, from a machine-learned potential, ±0.4 kJ/mol):

C#CC/C(O)=C\C(=O)COC(F)(F)F:

conformer	shape	relative energy (kJ/mol)
1	C2-C3-C4-O5 1°; C3-C4-O5-H18 -1°; C4-C6-C7-O8 -1°; C6-C7-C9-O10 0°; C7-C9-O10-C11 179°	0.0
2	C2-C3-C4-O5 3°; C3-C4-O5-H18 -1°; C4-C6-C7-O8 -3°; C6-C7-C9-O10 -15°; C7-C9-O10-C11 -94°	0.9
3	C2-C3-C4-O5 1°; C3-C4-O5-H18 0°; C4-C6-C7-O8 1°; C6-C7-C9-O10 14°; C7-C9-O10-C11 94°	0.9

C#CC#CCC(=O)O:

conformer	shape	relative energy (kJ/mol)
1	C4-C5-C6-O7 0°; C5-C6-O8-H12 -180°	0.0
2	C4-C5-C6-O7 131°; C5-C6-O8-H12 -179°	1.1
3	C4-C5-C6-O7 -179°; C5-C6-O8-H12 0°	8.3
4	C4-C5-C6-O7 0°; C5-C6-O8-H12 0°	24.1

C/N=C(/Cc1ccc(F)cc1)c1cccs1:

conformer	shape	relative energy (kJ/mol)
1	N2-C3-C4-C5 107°; C3-C4-C5-C6 -68°; N2-C3-C12-C13 -44°	0.0
2	N2-C3-C4-C5 109°; C3-C4-C5-C6 114°; N2-C3-C12-C13 -44°	0.0
3	N2-C3-C4-C5 104°; C3-C4-C5-C6 130°; N2-C3-C12-C13 46°	1.2
4	N2-C3-C4-C5 111°; C3-C4-C5-C6 -74°; N2-C3-C12-C13 119°	2.6

O=C1OC[C@@H]1C(F)F:

conformer	shape	relative energy (kJ/mol)
1	C4-C5-C6-F7 76°	0.0
2	C4-C5-C6-F7 68°	4.9

CC(C)(C)C[Si](C)(C)c1cccc2cc(OC(F)(F)F)ccc12:

conformer	shape	relative energy (kJ/mol)
1	C1-C2-C5-Si6 -167°; C2-C5-Si6-C7 -168°; C5-Si6-C9-C10 120°; C14-C15-O16-C17 97°; C15-O16-C17-F18 -60°	0.0
2	C1-C2-C5-Si6 73°; C2-C5-Si6-C7 -168°; C5-Si6-C9-C10 121°; C14-C15-O16-C17 3°; C15-O16-C17-F18 60°	0.2
3	C1-C2-C5-Si6 74°; C2-C5-Si6-C7 -169°; C5-Si6-C9-C10 120°; C14-C15-O16-C17 -6°; C15-O16-C17-F18 64°	0.3
4	C1-C2-C5-Si6 69°; C2-C5-Si6-C7 66°; C5-Si6-C9-C10 111°; C14-C15-O16-C17 2°; C15-O16-C17-F18 60°	6.7

C#CCC/N=C/C=C:

conformer	shape	relative energy (kJ/mol)
1	C2-C3-C4-N5 -67°; C3-C4-N5-C6 109°; N5-C6-C7-C8 179°	0.0
2	C2-C3-C4-N5 65°; C3-C4-N5-C6 124°; N5-C6-C7-C8 -180°	6.8
3	C2-C3-C4-N5 180°; C3-C4-N5-C6 180°; N5-C6-C7-C8 -180°	6.8